# Reaction energies (calculated, isolated molecules, 298.15 K, ±3 kJ/mol)

reaction	reaction enthalpy (kJ/mol)
CCCc1cccc(SC)c1 + ClCl (chlorine) → CCCc1cc(SC)ccc1Cl + Cl (hydrogen chloride)	-121
CCCc1cccc(SC)c1 + OO (hydrogen peroxide) → CCCc1cccc(S(C)=O)c1 + O (water)	-213
CCCc1cccc(SC)c1 + ClCl (chlorine) → CSc1cccc(CCCCl)c1 + Cl (hydrogen chloride)	-126
CCCc1cccc(SC)c1 + ClCl (chlorine) → CCCc1cccc(SCCl)c1 + Cl (hydrogen chloride)	-113
CCc1cccc(C#N)c1 + ClCl (chlorine) → CCc1cc(Cl)cc(C#N)c1 + Cl (hydrogen chloride)	-119
CCc1cccc(C#N)c1 + O (water) → CCc1cccc(C(N)=O)c1	-72
CCc1cccc(C#N)c1 + O[N+](=O)[O-] (nitric acid) → CCc1cccc(C#N)c1[N+](=O)[O-] + O (water)	-95
CCc1cccc(C#N)c1 + ClCl (chlorine) → N#Cc1cccc(CCCl)c1 + Cl (hydrogen chloride)	-117
CCc1cccc(C2CC2)c1 + C (methane) → CC (ethane) + Cc1cccc(C2CC2)c1	11
CCc1cccc(C2CC2)c1 + ClCl (chlorine) → CCc1cccc(C2CC2)c1Cl + Cl (hydrogen chloride)	-123
CCc1cccc(C2CC2)c1 + ClCl (chlorine) → CCc1cccc(C2CC2Cl)c1 + Cl (hydrogen chloride)	-115
CCc1cccc(C2CC2)c1 + ClCl (chlorine) → CC(Cl)c1cccc(C2CC2)c1 + Cl (hydrogen chloride)	-127
CCc1cccc(CO)c1 + C (methane) → CCc1cccc(C)c1 + CO (methanol)	20
CCc1cccc(CO)c1 + O[N+](=O)[O-] (nitric acid) → CCc1ccc([N+](=O)[O-])c(CO)c1 + O (water)	-127
CCc1cccc(CO)c1 + O[N+](=O)[O-] (nitric acid) → CCc1cccc(CO)c1[N+](=O)[O-] + O (water)	-122
CCc1cccc(CO)c1 + ClCl (chlorine) → CCc1cccc(C(O)Cl)c1 + Cl (hydrogen chloride)	-138
CCc1cccc(CS(C)=O)c1 + ClCl (chlorine) → CC(Cl)c1cccc(CS(C)=O)c1 + Cl (hydrogen chloride)	-126
CCc1cccc(CS(C)=O)c1 + O[N+](=O)[O-] (nitric acid) → CCc1cc(CS(C)=O)ccc1[N+](=O)[O-] + O (water)	-117
CCc1cccc(CS(C)=O)c1 + O[N+](=O)[O-] (nitric acid) → CCc1ccc([N+](=O)[O-])c(CS(C)=O)c1 + O (water)	-120
CCc1cccc(CS(C)=O)c1 + ClCl (chlorine) → CCc1ccc(Cl)c(CS(C)=O)c1 + Cl (hydrogen chloride)	-126
CCc1cccc(Cc2ccc(C#N)cc2)c1 + O (water) → CCc1cccc(Cc2ccc(C(N)=O)cc2)c1	-72
CCc1cccc(Cc2ccc(C#N)cc2)c1 + C (methane) → CC (ethane) + Cc1cccc(Cc2ccc(C#N)cc2)c1	11
CCc1cccc(Cc2ccc(C#N)cc2)c1 + C (methane) → C#N (hydrogen cyanide) + CCc1cccc(Cc2ccc(C)cc2)c1	40
CCc1cccc(Cc2ccc(C#N)cc2)c1 + ClCl (chlorine) → CCc1cccc(Cc2ccc(C#N)cc2)c1Cl + Cl (hydrogen chloride)	-128
CCc1cccc(ON=O)c1 + ClCl (chlorine) → CCc1cccc(ON=O)c1Cl + Cl (hydrogen chloride)	-116
CCc1cccc(ON=O)c1 + O[N+](=O)[O-] (nitric acid) → CCc1cccc(ON=O)c1[N+](=O)[O-] + O (water)	-104
CCc1cccc(ON=O)c1 + O[N+](=O)[O-] (nitric acid) → CCc1cc(ON=O)cc([N+](=O)[O-])c1 + O (water)	-124
CCc1cccc(ON=O)c1 + C (methane) → CC (ethane) + Cc1cccc(ON=O)c1	11
CCc1cccc(OS(C)(=O)=O)c1 + O (water) → CCc1cccc(O)c1 + CS(=O)(=O)O	0
CCc1cccc(OS(C)(=O)=O)c1 + ClCl (chlorine) → CCc1ccc(Cl)c(OS(C)(=O)=O)c1 + Cl (hydrogen chloride)	-116
CCc1cccc(OS(C)(=O)=O)c1 + O[N+](=O)[O-] (nitric acid) → CCc1ccc([N+](=O)[O-])c(OS(C)(=O)=O)c1 + O (water)	-106
CCc1cccc(OS(C)(=O)=O)c1 + ClCl (chlorine) → CC(Cl)c1cccc(OS(C)(=O)=O)c1 + Cl (hydrogen chloride)	-125